Bond strengths, computed (isolated molecules, 298.15 K, ±0.5 kcal/mol)

C=C(O)C[N+](=O)[O-]

bond: radicals formed, bond dissociation enthalpy (kcal/mol)
- C-H: [CH]=C(O)C[N+](=O)[O-] + [H] (hydrogen atom), 115.5
- C-O: C=[C]C[N+](=O)[O-] + [OH] (hydroxyl radical), 111.2
- C-C: C=[C]O + [CH2][N+](=O)[O-], 100.9
- O-H: C=C([O])C[N+](=O)[O-] + [H] (hydrogen atom), 86.9
- C-H: C=C(O)[CH][N+](=O)[O-] + [H] (hydrogen atom), 82.0
- C-N: [CH2]C(=C)O + O=[N+][O-], 47.8

CCC1C=C(OC)C1

- C-H: CCC1[C]=C(OC)C1 + [H] (hydrogen atom), 113.8
- C-O: CCC1C=[C]C1 + C[O] (methoxy radical), 105.6
- C-H: [CH2]CC1C=C(OC)C1 + [H] (hydrogen atom), 101.4
- C-H: [CH2]OC1=CC(CC)C1 + [H] (hydrogen atom), 98.6
- C-H: C[CH]C1C=C(OC)C1 + [H] (hydrogen atom), 98.5
- C-H: CC[C]1C=C(OC)C1 + [H] (hydrogen atom), 93.1
- C-H: CCC1[CH]C(OC)=C1 + [H] (hydrogen atom), 92.9
- C-C: [CH3] (methyl radical) + [CH2]C1C=C(OC)C1, 89.1
- C-C: [CH2]C (ethyl radical) + COC1=C[CH]C1, 83.1
- C-O: CCC1C=C([O])C1 + [CH3] (methyl radical), 58.5

C=CCSC=CCC

- C-H: [CH]=CCSC=CCC + [H] (hydrogen atom), 111.8
- C-H: C=[C]CSC=CCC + [H] (hydrogen atom), 107.8
- C-H: C=CCSC=[C]CC + [H] (hydrogen atom), 107.7
- C-H: C=CCS[C]=CCC + [H] (hydrogen atom), 103.7
- C-H: [CH2]CC=CSCC=C + [H] (hydrogen atom), 101.9
- C-C: [CH]=CSCC=C + [CH2]C (ethyl radical), 100.6
- C-C: [CH]=C (vinyl radical) + [CH2]SC=CCC, 93.9
- C-S: C=CC[S] + [CH]=CCC, 87.4
- C-H: C=C[CH]SC=CCC + [H] (hydrogen atom), 82.5
- C-H: C=CCSC=C[CH]C + [H] (hydrogen atom), 82.4
- C-C: [CH2]C=CSCC=C + [CH3] (methyl radical), 72.1
- C-S: [CH2]C=C (allyl radical) + CCC=C[S], 52.5

CON(SC)C(=O)O

- C-O: CON([C]=O)SC + [OH] (hydroxyl radical), 107.2
- O-H: CON(SC)C([O])=O + [H] (hydrogen atom), 104.9
- C-H: [CH2]ON(SC)C(=O)O + [H] (hydrogen atom), 100.0
- C-H: [CH2]SN(OC)C(=O)O + [H] (hydrogen atom), 96.8
- C-N: CO[N]SC + O=[C]O, 69.9
- C-S: CON([S])C(=O)O + [CH3] (methyl radical), 63.6
- C-O: [CH3] (methyl radical) + CSN([O])C(=O)O, 57.2
- N-S: CO[N]C(=O)O + C[S], 51.7
- N-O: C[O] (methoxy radical) + CS[N]C(=O)O, 39.7

NCCC(N)CBr

- N-H: [NH]C(CBr)CCN + [H] (hydrogen atom), 100.3
- N-H: [NH]CCC(N)CBr + [H] (hydrogen atom), 99.4
- C-H: NC[CH]C(N)CBr + [H] (hydrogen atom), 99.1
- C-H: NCCC(N)[CH]Br + [H] (hydrogen atom), 98.6
- C-H: N[CH]CC(N)CBr + [H] (hydrogen atom), 90.8
- C-N: [NH2] (amino radical) + [CH2]CC(N)CBr, 85.0
- C-C: N[CH]CCN + [CH2]Br, 83.8
- C-H: NCC[C](N)CBr + [H] (hydrogen atom), 83.7
- C-N: NCC[CH]CBr + [NH2] (amino radical), 83.0
- C-C: [CH2]N + [CH2]C(N)CBr, 82.5
- C-C: [CH2]CN + N[CH]CBr, 77.2
- C-Br: [CH2]C(N)CCN + [Br] (bromine atom), 71.8

COC1CCCC1O

- O-H: COC1CCCC1[O] + [H] (hydrogen atom), 104.2
- C-H: COC1CC[CH]C1O + [H] (hydrogen atom), 97.7
- C-H: COC1[CH]CCC1O + [H] (hydrogen atom), 97.7
- C-H: COC1C[CH]CC1O + [H] (hydrogen atom), 96.7
- C-H: [CH2]OC1CCCC1O + [H] (hydrogen atom), 96.1
- C-O: COC1[CH]CCC1 + [OH] (hydroxyl radical), 95.2
- C-H: CO[C]1CCCC1O + [H] (hydrogen atom), 94.7
- C-H: COC1CCC[C]1O + [H] (hydrogen atom), 93.8
- C-O: C[O] (methoxy radical) + OC1[CH]CCC1, 85.5
- C-O: [CH3] (methyl radical) + [O]C1CCCC1O, 82.5